## Computed reaction energies (gas phase, 298.15 K, ±3 kJ/mol)

| reaction | reaction enthalpy (kJ/mol) |
| --- | --- |
| O=c1ccn(CCO)cc1 → C=Cn1ccc(=O)cc1 + O | 32 |
| O=c1ccn(C(Br)CBr)cc1 → C=Cn1ccc(=O)cc1 + BrBr | 104 |
| O=[N+]([O-])c1cc2c(Br)c[nH]c2cc1F + O → Fc1ccc2c(Br)c[nH]c2c1 + O[N+](=O)[O-] | 99 |
| O=[N+]([O-])c1[nH]c2cc(F)ccc2c1Br + O → Fc1ccc2c(Br)c[nH]c2c1 + O[N+](=O)[O-] | 111 |
| CC + CC1CCC(=O)C(C(C)C)C1 → CC1CCC(=O)C(C(C)(C)C)C1 + C | -14 |
| CC1CCC(=NO)C(C(C)(C)C)C1 + O → CC1CCC(=O)C(C(C)(C)C)C1 + NO | 38 |
| CCC(O)OC + COC=O → COC(=O)CC(O)OC + C | -46 |
| COC(=O)CC(O)OCCl + Cl → COC(=O)CC(O)OC + ClCl | 121 |